**Calculated conformers (gas phase, atoms numbered as in the SMILES, hydrogens last, machine-learned potential, ±0.4 kJ/mol)**

**CN[C@@H]1[C@H](B(O)O)CC[C@@]1(O)N(O)C=O**

| conformer | shape | relative energy (kJ/mol) |
| --- | --- | --- |
| 1 | C1-N2-C3-C4 -61°; C3-C4-B5-O6 126°; C4-B5-O6-H22 178°; C4-B5-O7-H23 0°; C9-C10-O11-H28 74°; hydrogen bond O7-H···O11 1.84 Å; hydrogen bond O11-H···O15 1.91 Å; hydrogen bond O13-H···N2 1.92 Å | 0.00 |
| 2 | C1-N2-C3-C4 -60°; C3-C4-B5-O6 119°; C4-B5-O6-H22 -1°; C4-B5-O7-H23 8°; C9-C10-O11-H28 -150°; hydrogen bond O7-H···O11 1.95 Å; hydrogen bond O11-H···N2 2.05 Å; hydrogen bond O13-H···O15 1.89 Å | 22.39 |
| 3 | C1-N2-C3-C4 -99°; C3-C4-B5-O6 106°; C4-B5-O6-H22 0°; C4-B5-O7-H23 180°; C9-C10-O11-H28 -138°; hydrogen bond N2-H···O7 2.28 Å; hydrogen bond O11-H···N2 1.85 Å | 26.82 |
| 4 | C1-N2-C3-C4 -68°; C3-C4-B5-O6 -59°; C4-B5-O6-H22 -179°; C4-B5-O7-H23 179°; C9-C10-O11-H28 -75°; hydrogen bond O11-H···O6 1.95 Å; hydrogen bond O13-H···O15 1.87 Å | 42.27 |
| 5 | C1-N2-C3-C4 -159°; C3-C4-B5-O6 -115°; C4-B5-O6-H22 178°; C4-B5-O7-H23 -176°; C9-C10-O11-H28 175°; hydrogen bond O11-H···O15 1.98 Å | 54.33 |

**CN[C@@H]1[C@H](B(O)O)CC[C@]1(O)N(O)C=O**

| conformer | shape | relative energy (kJ/mol) |
| --- | --- | --- |
| 1 | C1-N2-C3-C4 -159°; C3-C4-B5-O6 -124°; C4-B5-O6-H22 -180°; C4-B5-O7-H23 178°; C9-C10-O11-H28 -73°; hydrogen bond O11-H···O15 1.91 Å; hydrogen bond O13-H···N2 1.79 Å | 0.00 |
| 2 | C1-N2-C3-C4 -81°; C3-C4-B5-O6 67°; C4-B5-O6-H22 -1°; C4-B5-O7-H23 -177°; C9-C10-O11-H28 -178°; hydrogen bond O13-H···O15 1.90 Å | 5.51 |
| 3 | C1-N2-C3-C4 -164°; C3-C4-B5-O6 -166°; C4-B5-O6-H22 -177°; C4-B5-O7-H23 -10°; C9-C10-O11-H28 68°; hydrogen bond O7-H···N2 1.99 Å; hydrogen bond O13-H···O15 1.91 Å | 14.99 |
| 4 | C1-N2-C3-C4 52°; C3-C4-B5-O6 37°; C4-B5-O6-H22 176°; C4-B5-O7-H23 -177°; C9-C10-O11-H28 -62°; hydrogen bond O13-H···O15 1.88 Å | 25.37 |
| 5 | C1-N2-C3-C4 -87°; C3-C4-B5-O6 82°; C4-B5-O6-H22 1°; C4-B5-O7-H23 -3°; C9-C10-O11-H28 -175°; hydrogen bond O11-H···O15 1.97 Å | 30.09 |

**CN[C@@H]1[C@@H](C#C[C@@H]2CCC[C@H]2CCOC(=O)O)O[C@@H]1/C=N/O**

| conformer | shape | relative energy (kJ/mol) |
| --- | --- | --- |
| 1 | C1-N2-C3-C4 -78°; C10-C11-C12-C13 -174°; C11-C12-C13-O14 -75°; C12-C13-O14-C15 140°; C13-O14-C15-O16 3°; hydrogen bond O17-H···O18 1.92 Å | 0.00 |
| 2 | C1-N2-C3-C4 -79°; C10-C11-C12-C13 -60°; C11-C12-C13-O14 -61°; C12-C13-O14-C15 179°; C13-O14-C15-O16 0° | 15.28 |
| 3 | C1-N2-C3-C4 -81°; C10-C11-C12-C13 -59°; C11-C12-C13-O14 -59°; C12-C13-O14-C15 180°; C13-O14-C15-O16 0° | 15.81 |
| 4 | C1-N2-C3-C4 -79°; C10-C11-C12-C13 -178°; C11-C12-C13-O14 178°; C12-C13-O14-C15 81°; C13-O14-C15-O16 1° | 17.87 |
| 5 | C1-N2-C3-C4 -79°; C10-C11-C12-C13 -64°; C11-C12-C13-O14 -179°; C12-C13-O14-C15 -83°; C13-O14-C15-O16 -1° | 19.99 |

**CN[C@@H]1[C@@H](C#C[C@@H]2CCC[C@H]2CCOC(=O)O)O[C@@H]1/C=N\O**

| conformer | shape | relative energy (kJ/mol) |
| --- | --- | --- |
| 1 | C1-N2-C3-C4 -82°; C10-C11-C12-C13 -61°; C11-C12-C13-O14 -61°; C12-C13-O14-C15 178°; C13-O14-C15-O16 0° | 0.00 |
| 2 | C1-N2-C3-C4 -80°; C10-C11-C12-C13 -177°; C11-C12-C13-O14 -180°; C12-C13-O14-C15 82°; C13-O14-C15-O16 2° | 0.21 |
| 3 | C1-N2-C3-C4 -82°; C10-C11-C12-C13 -72°; C11-C12-C13-O14 69°; C12-C13-O14-C15 179°; C13-O14-C15-O16 0° | 1.56 |
| 4 | C1-N2-C3-C4 -168°; C10-C11-C12-C13 -73°; C11-C12-C13-O14 68°; C12-C13-O14-C15 -177°; C13-O14-C15-O16 0° | 4.50 |
| 5 | C1-N2-C3-C4 -171°; C10-C11-C12-C13 -71°; C11-C12-C13-O14 68°; C12-C13-O14-C15 -179°; C13-O14-C15-O16 0° | 4.70 |